# Proton affinities, calculated (isolated molecules, 298.15 K, ±0.5 kcal/mol)

## O=C1CC([N+](=O)[O-])CN1[N+](=O)[O-]

ion formed	atom	proton affinity (kcal/mol)
O=[N+]([O-])C1CC(=[OH+])N([N+](=O)[O-])C1	O	194.0

## N#CCNS(=O)(=O)c1cccc(CN)c1

ion formed	atom	proton affinity (kcal/mol)
N#CCNS(=O)(=O)c1cccc(C[NH3+])c1	N	228.1
N#CCNS(=O)(=[OH+])c1cccc(CN)c1	O	194.4

## CC(C)CC(C)C(=O)NCC=O

ion formed	atom	proton affinity (kcal/mol)
CC(C)CC(C)C(=[OH+])NCC=O	O	216.2